Reaction energies, calculated (gas phase, 298.15 K, ±0.03 eV)

reaction                                                  ΔH (eV)
CNC=Cc1nc(O)[nH]c1C + ClCl -> Cc1[nH]c(O)nc1C=CNCCl + Cl  -1.478
CNC=Cc1nc(O)[nH]c1C + Br -> CNCC(Br)c1nc(O)[nH]c1C        -0.337
CNC=Cc1nc(O)[nH]c1C + BrBr -> CNC(Br)C(Br)c1nc(O)[nH]c1C  -1.183
CNC=Cc1nc(O)[nH]c1C + Cl -> CNCC(Cl)c1nc(O)[nH]c1C        -0.205